# Computed geometry and vibrations (isolated molecules, Å, at the energy minimum)

## C1=N[C@H]1Cc1ccccc1, C9H9N

19
C1=N[C@H]1Cc1ccccc1 C9H9N
H 2.42 -1.96 -2.45
H 2.24 0.51 -2.34
C 0.32 -1.67 0.20
C 0.92 0.49 -0.66
C 1.80 -1.49 -1.69
N -1.50 2.65 0.35
H -1.05 -0.38 1.98
H -2.38 0.65 -0.01
H -0.04 1.05 1.93
C -2.28 2.39 1.30
C 1.11 -2.27 -0.78
H 0.83 1.57 -0.62
H -2.87 2.93 2.03
C 1.70 -0.11 -1.63
H -0.21 -2.28 0.91
C -0.64 0.38 1.32
C -1.77 1.17 0.71
C 0.22 -0.28 0.27
H 1.18 -3.35 -0.82

Frequencies (harmonic, cm-1): 22, 70, 114, 260, 289, 360, 410, 416, 502, 604, 628, 689, 711, 755, 783, 834, 862, 902, 927, 990, 1006, 1010, 1019, 1050, 1051, 1093, 1102, 1172, 1201, 1215, 1231, 1289, 1314, 1341, 1368, 1420, 1476, 1490, 1534, 1633, 1655, 1689, 3033, 3079, 3134, 3170, 3180, 3189, 3197, 3207, 3225
Zero-point energy: 97.1 kcal/mol
Entropy at 298.15 K (vibrations below 60 cm^-1 counted as 60): 385.3 J/(mol K)
Rotational constants (GHz): 3.805, 0.784, 0.678

## C1=N[C@H]1c1ccco1, C6H5NO

13
C1=N[C@H]1c1ccco1 C6H5NO
O 0.19 -0.78 1.31
C -0.72 -0.85 -2.29
C 0.36 1.44 1.44
C 0.38 0.28 2.14
C -0.18 -1.26 -1.01
C 0.03 -0.28 0.06
H 0.05 1.73 -0.78
H -1.56 -0.54 -2.90
N 0.52 -0.97 -2.36
H 0.49 2.42 1.84
H 0.52 0.04 3.18
H -0.21 -2.29 -0.70
C 0.13 1.08 0.08

Frequencies (harmonic, cm-1): 42, 167, 184, 401, 440, 608, 665, 689, 723, 747, 805, 814, 878, 899, 959, 1003, 1027, 1040, 1105, 1171, 1234, 1252, 1280, 1379, 1450, 1546, 1636, 1692, 3176, 3224, 3260, 3271, 3295
Zero-point energy: 60.1 kcal/mol
Entropy at 298.15 K (vibrations below 60 cm^-1 counted as 60): 341.1 J/(mol K)
Rotational constants (GHz): 6.652, 1.490, 1.297

## CC(=O)[C@H]1C=N1, C4H5NO

11
CC(=O)[C@H]1C=N1 C4H5NO
C 0.82 0.64 0.51
N 0.02 1.83 -0.10
C 0.09 -0.64 0.72
H -0.74 -1.02 -1.22
H -1.54 -1.86 0.12
H 1.35 1.35 -1.77
O 0.44 -1.39 1.60
C 0.90 1.28 -0.80
H 1.54 0.88 1.28
H -1.80 -0.12 -0.15
C -1.08 -0.94 -0.19

Frequencies (harmonic, cm-1): 99, 155, 236, 271, 481, 508, 600, 704, 762, 825, 1012, 1014, 1031, 1054, 1232, 1286, 1335, 1399, 1472, 1481, 1710, 1767, 3044, 3113, 3171, 3177, 3240
Zero-point energy: 51.7 kcal/mol
Entropy at 298.15 K (vibrations below 60 cm^-1 counted as 60): 325.9 J/(mol K)
Rotational constants (GHz): 7.523, 2.959, 2.402

## CC(C)[C@H]1C=N1, C5H9N

15
CC(C)[C@H]1C=N1 C5H9N
H -2.00 1.38 0.23
H 2.20 -2.21 0.94
C 0.73 1.39 -0.20
H -1.67 0.47 -1.24
C -0.15 0.24 0.28
H 0.35 2.34 0.16
H -0.11 0.20 1.37
C 0.37 -1.07 -0.23
C -1.60 0.44 -0.15
H -2.23 -0.38 0.20
H 0.33 -1.20 -1.31
H 1.76 1.27 0.14
C 1.24 -1.94 0.54
N 0.05 -2.35 0.57
H 0.74 1.42 -1.30

Frequencies (harmonic, cm-1): 62, 215, 228, 243, 309, 337, 472, 498, 735, 769, 857, 931, 936, 973, 1035, 1054, 1148, 1174, 1207, 1294, 1320, 1351, 1403, 1420, 1432, 1494, 1498, 1511, 1518, 1685, 3028, 3030, 3039, 3100, 3104, 3110, 3113, 3121, 3222
Zero-point energy: 81.5 kcal/mol
Entropy at 298.15 K (vibrations below 60 cm^-1 counted as 60): 340.3 J/(mol K)
Rotational constants (GHz): 6.501, 2.681, 2.077